# Reaction thermochemistry (calculated, gas phase, 298.15 K, machine-learned potential, ±3 kJ/mol)

reaction,type,heat of reaction (kJ/mol)
COCNC(=O)c1cccc(C(C)C)c1 + C ⇌ CC + CCc1cccc(C(=O)NCOC)c1,exchange of groups with methane,16.4
CCC1CCC(C(C)C)CC1 + C ⇌ CC + CC1CCC(C(C)C)CC1,exchange of groups with methane,8.7
C=CC(OC(C)=O)P(C)C + [H][H] ⇌ CCC(OC(C)=O)P(C)C,hydrogenation of the C=C bond,-128.4
COCC(=O)CP(C)(C)=O + C ⇌ CCOC + CP(C)(=O)CC=O,exchange of groups with methane,39.0
COc1ccc(C(O)C(O)CCCO)cc1 ⇌ COc1ccc(C(O)C(=O)CCCO)cc1 + [H][H],loss of hydrogen from the alcohol,64.6
C=CC=CC=CCl + Br ⇌ CC(Br)C=CC=CCl,addition of hydrogen bromide to the C=C bond,-60.7
C=CC(NC(=O)c1ccccc1)OC(C)=O + O ⇌ CC(=O)OC(CCO)NC(=O)c1ccccc1,addition of water to the C=C bond,-49.4
CCCC=CC(=O)CCO + CO ⇌ CCCC=CC(O)(CCO)OC,addition of methanol to the carbonyl group,-22.3